# Deprotonation enthalpies (calculated, gas phase, 298.15 K, ±3 kJ/mol)

## O=S(=O)(C#Cc1c[nH]nn1)c1cccc(C=NO)c1

ion formed,atom,deprotonation enthalpy (kJ/mol)
O=S(=O)(C#Cc1c[n-]nn1)c1cccc(C=NO)c1,N,1338.8

## O=S(=O)(C1CCc2[nH]ccc2C1)C(Cc1ncn[nH]1)c1nncs1

ion formed,atom,deprotonation enthalpy (kJ/mol)
O=S(=O)([C-](Cc1ncn[nH]1)c1nncs1)C1CCc2[nH]ccc2C1,C,1375.6
O=S(=O)(C1CCc2[nH]ccc2C1)C(Cc1ncn[n-]1)c1nncs1,N,1403.5
O=S(=O)(C1CCc2[n-]ccc2C1)C(Cc1ncn[nH]1)c1nncs1,N,1446.7
O=S(=O)([C-]1CCc2[nH]ccc2C1)C(Cc1ncn[nH]1)c1nncs1,C,1456.4